**Conformers of C=C(CC)CO/C=C/C(C)C, calculated (gas phase, atoms numbered as in the SMILES, hydrogens last, ±0.4 kJ/mol)**

conformer: shape, ΔE (kJ/mol)
1: C1-C2-C3-C4 -123°; C1-C2-C5-O6 -131°; C2-C5-O6-C7 -178°; C5-O6-C7-C8 0°; C7-C8-C9-C10 121°, 0.00
2: C1-C2-C3-C4 1°; C1-C2-C5-O6 -122°; C2-C5-O6-C7 -177°; C5-O6-C7-C8 0°; C7-C8-C9-C10 -117°, 0.08
3: C1-C2-C3-C4 120°; C1-C2-C5-O6 144°; C2-C5-O6-C7 -73°; C5-O6-C7-C8 0°; C7-C8-C9-C10 118°, 0.78
4: C1-C2-C3-C4 0°; C1-C2-C5-O6 -143°; C2-C5-O6-C7 72°; C5-O6-C7-C8 0°; C7-C8-C9-C10 -118°, 1.03
5: C1-C2-C3-C4 4°; C1-C2-C5-O6 6°; C2-C5-O6-C7 82°; C5-O6-C7-C8 -6°; C7-C8-C9-C10 121°, 3.26